Calculated geometry (gas phase, Å, at the energy minimum):

28
C13H14O
C 2.9897 0.2115 -1.1752
O 0.7430 -0.6270 -0.8134
C 3.7214 0.5358 -3.4555
H -1.2953 0.1194 0.4987
C 1.0833 -1.1407 0.4069
H 4.4833 0.8387 -4.1587
C -3.6245 1.0226 1.2466
H 2.0381 -1.6472 0.4514
C 1.5047 -0.3082 -3.0121
H -2.9274 1.8342 1.0342
C -3.1968 0.2542 2.4622
C 2.4839 0.0876 -3.9114
H 3.1708 0.2903 -0.1132
C 0.2388 -1.0748 1.4439
H -4.9495 0.6489 3.5813
H 0.5420 -1.5749 2.3539
H -3.6491 0.3788 0.3667
C -1.8996 -0.4075 2.4503
H 4.9180 0.9574 -1.7264
H 0.5418 -0.6667 -3.3453
C 1.7663 -0.2493 -1.6471
H -1.6259 -0.9439 3.3535
H -4.6150 1.4475 1.3903
H -3.6680 -0.3883 4.4206
C -3.9824 0.1678 3.5479
C -1.0407 -0.4022 1.4122
H 2.2829 0.0385 -4.9721
C 3.9662 0.5972 -2.0903
SMILES: C=C(C)/C=C/C=C\Oc1ccccc1

28
C13H14O
H -3.2500 1.6333 -1.3104
H -1.1489 1.1201 -1.3714
H -5.8405 -0.5107 -1.9000
C -0.6861 0.3151 -0.8266
O 1.3402 -0.5138 0.0596
C 4.6411 0.4718 2.3695
H 3.3453 -2.0205 0.4511
C 4.5436 -0.7648 1.7359
H -5.2209 -1.9470 -0.9132
H 1.6856 1.8110 1.3676
C 2.4962 1.1020 1.4513
H 5.3341 -1.4934 1.8458
C 3.6168 1.3974 2.2240
H -3.0675 -2.1104 -0.2326
H 3.6767 2.3550 2.7213
C -3.5478 0.8716 -2.0315
H 1.1750 1.3540 -0.8304
C -5.0202 -0.9991 -1.3934
C 0.6154 0.4723 -0.5465
H -2.7578 0.7930 -2.7781
C -1.4400 -0.8570 -0.4312
H -0.8675 -1.5845 0.1303
C -2.7376 -1.1658 -0.6504
H -4.4538 1.2116 -2.5284
C 2.4211 -0.1311 0.8146
C 3.4382 -1.0697 0.9553
C -3.7949 -0.4472 -1.3572
H 5.5042 0.7069 2.9747
SMILES: C=C(C)/C=C\C=C/Oc1ccccc1

17
C6H4F3NO3
C 0.8687 0.9233 1.6139
O 1.3525 2.8624 0.3463
F -0.4219 -2.7516 0.8637
H 1.4751 0.0250 1.5073
O -0.5059 -0.5014 -2.3590
H -0.7463 0.2536 -2.9035
F -1.9176 -1.7325 -0.3028
N -1.5676 0.2312 2.2679
H 0.3014 1.9174 -1.7365
F -0.4588 -2.9798 -1.2658
C -0.4860 0.5304 1.9909
O 0.2162 -1.0723 -0.3214
H 1.2957 1.5554 2.3881
C -0.6622 -2.1327 -0.2718
C 0.0023 -0.0662 -1.2041
C 0.3618 1.1984 -0.9321
C 0.8929 1.7394 0.3187
SMILES: N#CCC(=O)/C=C(/O)OC(F)(F)F

56
C20H34OS
C -2.0098 1.0550 4.4876
H -3.3251 2.9109 2.8606
H 0.8865 -2.4464 -4.2621
H -0.7651 2.8217 4.5102
C -0.9459 -0.6354 -2.0733
H 0.6678 -1.3941 2.2999
C 0.2426 -0.6366 -1.1091
H 0.3477 -1.6480 -0.6993
C -1.5292 2.2882 1.8593
H -0.7521 -1.3169 -2.9002
H 4.5098 -1.3058 -5.0651
H 1.3987 -2.7641 -2.6069
H 0.8683 -0.1976 -3.7943
C -2.2296 -1.0397 -1.3685
C -2.2452 3.0537 2.9694
H -2.7187 0.8836 -0.5416
H -2.8531 0.6680 2.0723
C 1.0732 -0.4284 2.6020
C 1.6898 -0.6818 -3.2669
H -1.2011 -1.1072 1.1727
C 3.0316 -2.5796 -4.0505
H -0.4609 2.5110 1.8855
H 3.7642 -0.0967 -3.0941
C 0.2177 0.2614 3.6537
C -1.2869 0.2652 3.3884
H -3.0676 -1.0228 -2.0673
H 2.8901 -1.2760 -5.7627
C -1.3480 -0.0824 0.8112
O 2.6598 -0.9831 -1.1438
S 1.3747 0.6072 1.1508
H -0.2339 1.3191 -0.3733
H -2.1314 -2.0707 -1.0151
H 3.7163 -2.7309 -3.2148
C -1.8146 2.5639 4.3482
H 2.0718 -0.6128 2.9984
H 2.9178 0.7574 -4.3874
C 3.4479 -1.3316 -4.8241
H -3.0799 0.8345 4.4306
C -1.7626 0.7853 2.0199
H -1.9006 2.6189 0.8858
H 3.0251 -3.4850 -4.6562
H 2.6640 -0.6611 -0.2332
C 1.6458 -2.2124 -3.5130
C -0.0711 0.3259 0.0599
C 3.0221 -0.2041 -3.8853
H 0.5931 1.2787 3.7752
H -3.4070 -0.4694 0.3411
H 1.7509 0.7822 -1.7234
H -1.6188 -0.7783 3.4519
H -1.6693 0.7196 5.4699
H -2.0558 4.1239 2.8736
H -1.0641 0.3654 -2.5036
H -2.3825 3.0794 5.1244
C -2.5125 -0.1318 -0.1859
H 0.3741 -0.2445 4.6118
C 1.5910 -0.3049 -1.7933
SMILES: O[C@@H](C1CCCC1)[C@@H]1CCC[C@@H]2[C@@H]3CCCC[C@@H]3CCS[C@H]21

56
C20H34OS
H -0.0198 4.4592 0.1825
C -1.3599 5.2188 1.7266
H 1.7035 -1.6427 1.1409
H 4.0719 -2.6046 1.2890
H -4.0061 3.9290 0.0874
S -1.9261 -1.1923 0.1005
C 3.4107 -4.2964 0.1442
C -0.6998 1.1735 -0.3552
C 1.0448 -3.3278 0.0263
C 3.0659 -1.9098 -0.4787
H -0.7499 6.1209 1.7292
H -0.5013 -4.5307 0.8591
H 3.0412 -2.1679 -1.5420
H -2.8101 1.4229 -0.0141
H 1.5501 0.0736 -0.5375
H -3.4500 3.4886 1.7069
H 0.1940 1.7758 -0.1539
H -0.3019 -2.9988 1.6858
H 4.0389 -5.0081 0.6814
H -1.8575 3.5518 -0.8509
C 0.5228 -0.9152 -2.0821
H -1.4925 4.9068 2.7635
C -0.3638 -0.2367 0.1706
H -0.0897 -0.1537 1.2227
C 0.8486 -0.7708 -0.5974
C -1.8748 1.8289 0.3906
H 0.9412 -3.6207 -1.0271
H 3.3961 -4.6110 -0.9038
C -0.9512 1.1407 -1.8660
C -2.7341 5.4222 1.0882
H -2.4149 -3.4338 0.1865
H -2.6360 5.9885 0.1584
C -0.3223 -3.4641 0.6961
H -2.1060 0.6608 1.9294
C -1.8978 3.3412 0.2196
H 1.5747 -5.3277 0.6120
H 1.0698 1.0879 -2.6071
C -1.4941 -2.9315 -0.1112
H 2.0294 -4.0940 1.7724
H 3.4717 -0.8979 -0.4111
H -1.8874 0.6080 -2.0485
C 1.6344 -1.9120 0.0768
O -1.8230 1.5698 1.7925
C 1.9962 -4.3241 0.7012
C 0.1734 0.4615 -2.6462
C -0.7223 4.0716 0.9207
H -1.0848 2.1569 -2.2395
H -0.3179 -1.5967 -2.2265
H -0.1095 0.3815 -3.6970
C 3.9818 -2.8910 0.2367
H 1.3724 -1.3303 -2.6256
C -3.1680 3.9932 0.7813
H -3.4304 5.9575 1.7324
H 4.9845 -2.8509 -0.1920
H -0.1738 3.3940 1.5722
H -1.3415 -3.1437 -1.1703
SMILES: O[C@@H](C1CCCC1)[C@@H]1CCC[C@@H]2[C@@H]3CCCC[C@H]3CCS[C@@H]21